## Conformers (computed, isolated molecules, atoms numbered as in the SMILES, hydrogens last, ±0.004 eV)

### C=C[C@]12C[C@](Br)(C=O)S[C@@]1(C#CF)C[C@H]2Cl

| conformer | shape | relative energy (eV) |
| --- | --- | --- |
| 1 | C1-C2-C3-C4 -115°; C4-C5-C7-O8 3° | 0.000 |
| 2 | C1-C2-C3-C4 -118°; C4-C5-C7-O8 -3° | 0.083 |

### C=C[C@]12C[C@](Br)(C=O)S[C@@]1(C#CF)C[C@@H]2Cl

| conformer | shape | relative energy (eV) |
| --- | --- | --- |
| 1 | C1-C2-C3-C4 -5°; C4-C5-C7-O8 1° | 0.000 |
| 2 | C1-C2-C3-C4 17°; C4-C5-C7-O8 4° | 0.026 |
| 3 | C1-C2-C3-C4 140°; C4-C5-C7-O8 1° | 0.115 |

### C=C[C@]12C[C@H](C(=O)O)C[C@]1(C(C)(C)C)N(C)CC[C@H]1C[C@@H]12

| conformer | shape | relative energy (eV) |
| --- | --- | --- |
| 1 | C1-C2-C3-C4 -48°; C4-C5-C6-O7 -128°; C5-C6-O8-H28 179°; C9-C10-C11-C12 -36° | 0.000 |
| 2 | C1-C2-C3-C4 127°; C4-C5-C6-O7 -141°; C5-C6-O8-H28 176°; C9-C10-C11-C12 -80° | 0.065 |
| 3 | C1-C2-C3-C4 125°; C4-C5-C6-O7 7°; C5-C6-O8-H28 -180°; C9-C10-C11-C12 -36° | 0.182 |

### C=C[C@]12C[C@@H](C(=O)O)C[C@]1(C(C)(C)C)N(C)CC[C@H]1C[C@H]12

| conformer | shape | relative energy (eV) |
| --- | --- | --- |
| 1 | C1-C2-C3-C4 -33°; C4-C5-C6-O7 156°; C5-C6-O8-H28 -175°; C9-C10-C11-C12 25° | 0.000 |
| 2 | C1-C2-C3-C4 -53°; C4-C5-C6-O7 138°; C5-C6-O8-H28 -177°; C9-C10-C11-C12 -158° | 0.116 |
| 3 | C1-C2-C3-C4 -51°; C4-C5-C6-O7 -19°; C5-C6-O8-H28 176°; C9-C10-C11-C12 78° | 0.149 |

### C=C[C@]12C[C@H](C(F)(F)C(F)F)[C@@]1(OC)CNN2

| conformer | shape | relative energy (eV) |
| --- | --- | --- |
| 1 | C1-C2-C3-C4 -113°; C4-C5-C6-F7 -166°; C5-C6-C9-F10 -62°; C5-C12-O13-C14 -172° | 0.000 |
| 2 | C1-C2-C3-C4 -115°; C4-C5-C6-F7 58°; C5-C6-C9-F10 168°; C5-C12-O13-C14 -175° | 0.005 |
| 3 | C1-C2-C3-C4 -116°; C4-C5-C6-F7 -47°; C5-C6-C9-F10 -169°; C5-C12-O13-C14 -171° | 0.015 |
| 4 | C1-C2-C3-C4 -113°; C4-C5-C6-F7 -49°; C5-C6-C9-F10 175°; C5-C12-O13-C14 -172° | 0.052 |
| 5 | C1-C2-C3-C4 24°; C4-C5-C6-F7 178°; C5-C6-C9-F10 58°; C5-C12-O13-C14 -177° | 0.054 |

### C=C[C@]12C[C@@H](C(F)(F)C(F)F)[C@]1(OC)CNN2

| conformer | shape | relative energy (eV) |
| --- | --- | --- |
| 1 | C1-C2-C3-C4 -134°; C4-C5-C6-F7 164°; C5-C6-C9-F10 60°; C5-C12-O13-C14 -104° | 0.000 |
| 2 | C1-C2-C3-C4 -135°; C4-C5-C6-F7 -93°; C5-C6-C9-F10 -64°; C5-C12-O13-C14 -120° | 0.059 |
| 3 | C1-C2-C3-C4 -133°; C4-C5-C6-F7 168°; C5-C6-C9-F10 -56°; C5-C12-O13-C14 -102° | 0.063 |
| 4 | C1-C2-C3-C4 -134°; C4-C5-C6-F7 60°; C5-C6-C9-F10 -55°; C5-C12-O13-C14 -108° | 0.106 |
| 5 | C1-C2-C3-C4 -135°; C4-C5-C6-F7 -110°; C5-C6-C9-F10 64°; C5-C12-O13-C14 -120° | 0.137 |